Reaction energies (computed, gas phase, 298.15 K, from a machine-learned potential, ±0.6 kcal/mol)

| reaction | ΔH (kcal/mol) |
| --- | --- |
| CS(=O)(=O)C1=CC1 + bromine, BrBr -> CS(=O)(=O)C1(Br)CC1Br | -51.3 |
| CS(=O)(=O)C1=CC1 + water, O -> CS(=O)(=O)C1CC1O | -41.3 |
| CS(=O)(=O)C1=CC1C1CC1 + hydrogen bromide, Br -> CS(=O)(=O)C1C(Br)C1C1CC1 | -44.3 |
| CS(=O)(=O)C1=CC1C1CC1 + hydrogen chloride, Cl -> CS(=O)(=O)C1C(Cl)C1C1CC1 | -42.4 |
| CS(=O)(=O)C1=CC1N + hydrogen bromide, Br -> CS(=O)(=O)C1(Br)CC1N | -41.1 |
| CS(=O)(=O)C1=CC1N + chlorine, ClCl -> NC1C=C1S(=O)(=O)CCl + hydrogen chloride, Cl | -22.7 |